Distorted molecules: calculated positions (bohr) and forces (hartree/bohr, ±0.00018); atoms in the order of the SMILES, hydrogens last

## CC(C)/C=C\N(C)C

Energy above the relaxed shape: 0.1854 hartree

atom x y z Fx Fy Fz
C1 -0.074 -4.125 2.101 -0.0217 -0.0888 -0.1517
C2 -0.610 -2.752 -0.588 0.1482 0.0297 0.0605
C3 -0.221 -4.251 -2.922 -0.0977 -0.0349 -0.0003
C4 1.917 -0.789 -0.707 -0.0720 -0.0527 0.0013
C5 2.103 1.548 -0.057 0.0148 0.1220 0.0181
N6 0.325 3.432 1.155 0.1540 -0.0021 -0.0318
C7 -2.022 2.778 1.469 -0.1338 0.0371 -0.0465
C8 0.930 5.943 0.350 -0.2988 0.0096 -0.0005
H9 -1.308 -5.877 1.714 0.0047 0.0216 0.0282
H10 -0.348 -3.212 3.719 -0.0082 0.0384 0.0623
H11 1.716 -5.053 1.662 0.0091 0.0110 0.0201
H12 -2.070 -1.511 -0.491 -0.0515 0.0215 -0.0079
H13 -1.913 -5.904 -2.532 0.0372 0.0404 -0.0311
H14 1.382 -5.413 -3.304 0.0200 0.0040 0.0092
H15 -0.612 -2.867 -4.507 0.0003 -0.0287 0.0104
H16 3.577 -1.567 -1.438 0.0210 -0.0169 -0.0124
H17 3.918 2.683 -0.588 -0.0311 -0.0274 0.0152
H18 -3.261 2.437 -0.414 0.0214 0.0138 0.0271
H19 -3.112 4.125 2.634 0.0052 -0.0002 -0.0073
H20 -2.178 1.146 2.352 -0.0062 -0.0806 0.0445
H21 0.190 7.615 1.594 0.0084 -0.0398 -0.0083
H22 -0.414 6.459 -1.611 0.0425 -0.0138 0.0421
H23 2.553 6.283 0.113 0.2341 0.0369 -0.0411

## C#C[C@H](C=C)C[C@H](C=C)CC(C)=O

Energy above the relaxed shape: 0.0226 hartree

atom x y z Fx Fy Fz
C1 -5.548 1.647 -3.938 0.0062 -0.0014 0.0075
C2 -4.236 2.016 -2.108 -0.0104 0.0034 -0.0147
C3 -2.638 2.645 0.014 -0.0104 -0.0339 0.0361
C4 -2.478 5.378 0.467 -0.0032 0.0330 0.0334
C5 -3.040 6.534 2.712 0.0268 0.0248 -0.0832
C6 -0.047 1.422 -0.248 0.0371 0.0188 -0.0227
C7 -0.062 -1.437 -0.601 0.0009 -0.0032 0.0374
C8 -0.949 -2.756 1.823 0.0033 0.0121 -0.0217
C9 -3.059 -4.104 1.915 0.0123 -0.0003 0.0400
C10 2.427 -2.506 -1.477 0.0233 0.0120 0.0302
C11 4.748 -2.114 0.316 -0.0131 -0.0352 -0.0773
C12 7.200 -3.200 -0.653 0.0183 0.0049 0.0304
O13 4.574 -1.065 2.240 -0.0033 0.0379 0.0724
H14 -6.677 1.205 -5.516 -0.0043 -0.0006 -0.0053
H15 -3.524 1.744 1.755 0.0075 0.0095 -0.0180
H16 -1.759 6.486 -1.080 0.0004 0.0046 -0.0042
H17 -2.871 8.598 2.841 0.0000 -0.0129 0.0030
H18 -3.714 5.505 4.170 -0.0210 -0.0295 0.0484
H19 0.958 2.284 -1.968 -0.0147 -0.0094 0.0194
H20 1.154 1.987 1.357 -0.0075 -0.0045 -0.0033
H21 -1.389 -1.840 -2.039 -0.0179 -0.0066 -0.0168
H22 0.196 -2.458 3.475 0.0033 -0.0009 0.0043
H23 -4.241 -4.302 0.358 -0.0187 -0.0052 -0.0252
H24 -3.632 -4.922 3.726 -0.0005 0.0002 -0.0092
H25 2.324 -4.481 -1.803 -0.0048 -0.0216 -0.0037
H26 2.950 -1.673 -3.209 0.0072 0.0113 -0.0260
H27 8.758 -2.794 0.745 -0.0169 0.0005 -0.0174
H28 7.050 -5.226 -0.718 -0.0028 -0.0101 -0.0054
H29 7.652 -2.488 -2.499 0.0028 0.0023 -0.0083

## C=C(C)/C=C/C=N

Energy above the relaxed shape: 0.0323 hartree

atom x y z Fx Fy Fz
C1 1.066 4.162 -1.906 0.0397 0.0926 0.0550
C2 0.384 1.839 -1.415 -0.0172 -0.0257 -0.0705
C3 -0.346 0.277 -3.694 0.0248 -0.0026 0.0121
C4 0.282 0.820 0.974 -0.0155 -0.0816 0.0747
C5 -0.435 -1.693 1.680 0.0074 0.0410 -0.0728
C6 -0.445 -2.658 4.191 0.0096 0.0268 0.0105
N7 -1.043 -4.862 4.859 -0.0072 -0.0256 0.0128
H8 1.321 5.188 -3.696 -0.0073 -0.0166 0.0070
H9 1.664 5.450 -0.103 -0.0150 -0.0304 -0.0455
H10 -2.168 -0.455 -3.584 -0.0388 -0.0034 0.0017
H11 -0.056 1.329 -5.386 -0.0025 0.0078 -0.0117
H12 0.745 -1.421 -3.854 0.0157 -0.0087 0.0014
H13 0.895 1.971 2.530 0.0006 0.0078 0.0053
H14 -0.975 -3.075 0.105 0.0064 0.0211 0.0242
H15 0.144 -1.309 5.664 -0.0021 -0.0060 -0.0029
H16 -1.581 -5.967 3.370 0.0016 0.0035 -0.0013

## C=C(CO/C=C\CC)OC

Energy above the relaxed shape: 0.0386 hartree

atom x y z Fx Fy Fz
C1 2.318 1.025 -2.055 0.0231 0.0063 0.0134
C2 3.450 0.814 0.139 0.0397 0.0159 0.0123
C3 2.577 -0.398 2.433 -0.0402 -0.0253 0.0232
O4 0.108 -1.403 2.057 -0.0191 0.0098 0.0053
C5 -1.841 0.368 2.290 0.0273 -0.0294 0.0032
C6 -4.182 -0.176 1.639 -0.0528 0.0095 0.0047
C7 -5.169 -2.705 0.570 0.0976 0.0489 -0.0616
C8 -6.113 -2.258 -2.211 -0.0415 -0.0559 0.0663
O9 5.736 1.758 0.795 0.0294 0.0220 -0.0302
C10 7.141 3.038 -1.270 -0.0308 -0.0034 0.0302
H11 0.523 0.367 -2.079 -0.0516 -0.0211 -0.0119
H12 3.143 1.992 -3.554 0.0079 0.0127 -0.0233
H13 3.635 -2.069 2.995 0.0100 0.0036 -0.0057
H14 2.617 0.887 4.070 -0.0002 0.0005 -0.0067
H15 -1.241 1.991 3.305 -0.0006 0.0187 0.0013
H16 -5.670 1.379 2.036 0.0275 -0.0280 -0.0073
H17 -3.497 -4.017 0.538 -0.0161 0.0105 -0.0003
H18 -6.445 -3.460 1.726 -0.0593 -0.0283 0.0436
H19 -6.771 -4.147 -2.836 0.0013 0.0140 -0.0057
H20 -7.706 -1.025 -2.016 -0.0089 0.0094 -0.0099
H21 -4.736 -1.584 -3.362 0.0399 0.0218 -0.0324
H22 8.892 3.611 -0.389 0.0033 -0.0021 -0.0053
H23 6.061 4.684 -1.934 0.0036 -0.0031 0.0050
H24 7.276 1.727 -2.806 0.0106 -0.0069 -0.0079

## C=CC=C=CC#CC

Energy above the relaxed shape: 0.1111 hartree

atom x y z Fx Fy Fz
C1 1.149 -3.185 -6.589 0.0214 -0.0307 -0.0774
C2 1.385 -2.887 -4.142 -0.0045 0.0360 0.0320
C3 -0.836 -2.329 -2.538 -0.0053 -0.0367 -0.0427
C4 -0.593 -2.364 -0.136 0.0106 0.0478 0.0900
C5 -0.245 -1.660 2.323 -0.0301 0.0265 -0.0515
C6 -0.613 0.988 3.233 0.0199 0.1031 0.0687
C7 -0.546 3.204 4.468 0.0010 -0.2236 -0.1238
C8 -0.373 5.633 5.307 -0.2546 -0.0060 0.0218
H9 -0.679 -3.508 -7.806 0.0374 0.0114 0.0335
H10 3.055 -3.497 -7.638 -0.0404 0.0065 0.0124
H11 3.274 -2.570 -3.220 -0.0221 -0.0093 -0.0122
H12 -2.763 -2.622 -3.289 0.0125 0.0061 -0.0024
H13 -0.321 -3.254 3.482 0.0049 -0.0136 0.0333
H14 -1.368 5.459 7.232 0.0186 0.0183 -0.0193
H15 -1.688 6.940 4.126 0.0254 -0.0181 0.0193
H16 1.206 6.234 5.431 0.2052 0.0822 0.0182

## C/C(O)=C\CCO

Energy above the relaxed shape: 0.0229 hartree

atom x y z Fx Fy Fz
C1 -1.080 -2.297 -2.903 0.0000 -0.0002 0.0002
C2 -2.177 -1.303 -0.507 -0.0001 -0.0004 -0.0015
O3 -4.760 -1.482 -0.575 0.0006 -0.0003 0.0008
C4 -0.935 -0.386 1.497 0.0047 0.0087 0.0009
C5 1.873 -0.109 1.740 0.0229 0.0080 0.0012
C6 2.955 2.639 1.379 -0.2005 -0.0100 -0.0115
O7 2.098 3.511 -1.091 0.0262 0.0033 0.0040
H8 0.944 -1.990 -3.006 -0.0003 0.0000 0.0001
H9 -1.477 -4.312 -3.068 0.0000 0.0004 0.0001
H10 -1.975 -1.362 -4.503 0.0001 0.0002 0.0000
H11 -5.428 -0.894 1.008 0.0001 -0.0001 -0.0003
H12 -2.057 0.268 3.088 -0.0002 -0.0001 0.0000
H13 2.852 -1.297 0.372 -0.0011 -0.0022 0.0006
H14 2.472 -0.725 3.617 -0.0008 -0.0029 0.0004
H15 1.851 3.827 2.805 0.0251 -0.0101 -0.0111
H16 4.753 2.778 1.528 0.1204 0.0097 0.0055
H17 0.336 3.149 -1.356 0.0028 -0.0040 0.0107